# Enthalpies of homolysis of O=CC1CC(=O)N(CO)C1 (calculated, gas phase, 298.15 K, ±0.02 eV)

bond: radicals formed; enthalpy of homolysis (eV)
O-H: [O]CN1CC(C=O)CC1=O + hydrogen atom ([H]); 4.629
C-N: O=CC1C[N]C(=O)C1 + [CH2]O; 4.197
C-H: O=CC1[CH]C(=O)N(CO)C1 + hydrogen atom ([H]); 4.141
C-H: O=CC1[CH]N(CO)C(=O)C1 + hydrogen atom ([H]); 4.050
C-H: O=CC1CC(=O)N([CH]O)C1 + hydrogen atom ([H]); 3.992
C-O: [CH2]N1CC(C=O)CC1=O + hydroxyl radical ([OH]); 3.960
C-H: O=[C]C1CC(=O)N(CO)C1 + hydrogen atom ([H]); 3.907
C-H: O=C[C]1CC(=O)N(CO)C1 + hydrogen atom ([H]); 3.818
C-C: formyl radical ([CH]=O) + O=C1C[CH]CN1CO; 3.505